**Computed molecules in contact (gas phase, best geometry found, against the relaxed molecules far apart, ±0.1 kcal/mol)**

pair	binding energy (kcal/mol)	closest contact
F/C=C/C[SiH3] with fluoroform, FC(F)F	2.8	F···H 2.38 Å
O[C@@H](Cl)C(F)F with fluoroform, FC(F)F	3.3	H···F 2.32 Å
C=C(C)C=C=O with toluene, Cc1ccccc1	4.8	H···C 2.78 Å
C/C=C/C=C=O with aniline, Nc1ccccc1	4.8	H···H 2.71 Å
C#CCSSC with uracil, O=c1cc[nH]c(=O)[nH]1	4.9	H···C 2.89 Å
N#C/C=C/Cl with methanol, CO	6.5	H···O 2.25 Å
C=COCF with hydrogen fluoride, F	6.6	O···H 1.74 Å
C[SiH2]C=O with aniline, Nc1ccccc1	6.8	O···H 2.28 Å
NC(=O)O with furan, c1ccoc1	7.0	H···O 1.86 Å
NC/C=C/CBr with formamide, NC=O	9.2	H···O 2.07 Å
C[C@@H](F)C(N)=O with methylamine, CN	9.3	H···N 1.99 Å
guanidinium, NC(N)=[NH2+] with acetylene, C#C	9.7	H···C 2.47 Å